Calculated positions (Å), a relaxed molecule. Atoms in the order of the SMILES, hydrogens last

**CC(C)c1cccc([SiH3])c1**

atom	x (Å)	y (Å)	z (Å)
C1	-1.231	0.931	-2.374
C2	-0.810	1.335	-0.961
C3	-0.050	2.659	-0.984
C4	-0.004	0.245	-0.294
C5	1.218	-0.176	-0.821
C6	1.953	-1.178	-0.200
C7	1.476	-1.777	0.961
C8	0.253	-1.382	1.513
Si9	-0.415	-2.197	3.048
C10	-0.465	-0.367	0.869
H11	-0.357	0.803	-3.013
H12	-1.782	-0.008	-2.365
H13	-1.862	1.699	-2.819
H14	-1.715	1.475	-0.365
H15	0.249	2.960	0.020
H16	-0.669	3.449	-1.410
H17	0.852	2.577	-1.591
H18	1.603	0.284	-1.722
H19	2.901	-1.486	-0.617
H20	2.063	-2.551	1.439
H21	-1.264	-1.241	3.784
H22	0.704	-2.635	3.905
H23	-1.233	-3.382	2.715
H24	-1.411	-0.035	1.286